Reaction enthalpies from bond strengths (calculated, gas phase, 298.15 K, bond dissociation enthalpies in kcal/mol, machine-learned potential, ±0.5 kcal/mol)

CCOCC(C)=O + F (hydrogen fluoride) → CC(=O)CF + CCO (ethanol); broken C-O in CCOCC(C)=O 78.8, F-H in F (hydrogen fluoride) 136.3; formed C-F in CC(=O)CF 104.7, O-H in CCO (ethanol) 104.8; ΔH 215.1 - 209.5 = 5.6 kcal/mol

CCOCC(N)=O + Br (hydrogen bromide) → CC(Br)OCC(N)=O + [H][H] (hydrogen); broken C-H in CCOCC(N)=O 95.8, Br-H in Br (hydrogen bromide) 87.2; formed C-Br in CC(Br)OCC(N)=O 69.9, H-H in [H][H] (hydrogen) 104.1; ΔH 183.0 - 174.0 = 9.0 kcal/mol